# Calculated conformers (isolated molecules, atoms numbered as in the SMILES, hydrogens last, from a machine-learned potential, ±0.004 eV)

## C[S@](=O)CCC[C@@H]1CO1

conformer,shape,relative energy (eV)
1,C1-S2-C4-C5 174°; S2-C4-C5-C6 -177°; C4-C5-C6-C7 -63°; C5-C6-C7-C8 149°,0.000
2,C1-S2-C4-C5 169°; S2-C4-C5-C6 59°; C4-C5-C6-C7 56°; C5-C6-C7-C8 132°,0.037
3,C1-S2-C4-C5 179°; S2-C4-C5-C6 -77°; C4-C5-C6-C7 -179°; C5-C6-C7-C8 142°,0.039
4,C1-S2-C4-C5 173°; S2-C4-C5-C6 -81°; C4-C5-C6-C7 -72°; C5-C6-C7-C8 142°,0.043

## C[S@](=O)CCCC=O

conformer,shape,relative energy (eV)
1,C1-S2-C4-C5 177°; S2-C4-C5-C6 -75°; C4-C5-C6-C7 -70°; C5-C6-C7-O8 -2°,0.000
2,C1-S2-C4-C5 176°; S2-C4-C5-C6 -174°; C4-C5-C6-C7 -68°; C5-C6-C7-O8 -3°,0.020
3,C1-S2-C4-C5 66°; S2-C4-C5-C6 167°; C4-C5-C6-C7 69°; C5-C6-C7-O8 3°,0.032
4,C1-S2-C4-C5 62°; S2-C4-C5-C6 59°; C4-C5-C6-C7 -92°; C5-C6-C7-O8 -30°,0.034
5,C1-S2-C4-C5 180°; S2-C4-C5-C6 -74°; C4-C5-C6-C7 -179°; C5-C6-C7-O8 0°,0.039